Calculated vibrations (isolated molecules, harmonic)

C#C[C@H]1CC[C@@H](N(C)C)[C@H](C(C)C)C1, C13H23N:

Harmonic vibrations (cm^-1): 44, 62, 74, 83, 151, 156, 181, 224, 239, 246, 249, 254, 275, 295, 303, 333, 341, 402, 410, 439, 458, 518, 539, 552, 580, 642, 646, 690, 784, 807, 849, 870, 912, 924, 936, 964, 973, 985, 1024, 1039, 1072, 1085, 1091, 1098, 1109, 1121, 1144, 1172, 1184, 1195, 1210, 1224, 1240, 1266, 1299, 1314, 1323, 1337, 1350, 1356, 1371, 1373, 1386, 1394, 1401, 1411, 1419, 1422, 1444, 1472, 1486, 1488, 1492, 1494, 1500, 1504, 1504, 1514, 1515, 1517, 1526, 2165, 2948, 2959, 2999, 3013, 3027, 3027, 3029, 3035, 3038, 3048, 3054, 3064, 3071, 3083, 3089, 3093, 3101, 3103, 3107, 3112, 3114, 3121, 3461
Zero-point energy: 886 kJ/mol
Entropy at 298.15 K (vibrations below 60 cm^-1 counted as 60): 514.9 J/(mol K)
Rotational constants (GHz): 0.769, 0.597, 0.444

N#C/C=C/C=N/Cl, C4H3ClN2:

Harmonic vibrations (cm^-1): 79, 98, 203, 219, 287, 369, 443, 495, 590, 753, 838, 971, 997, 1017, 1179, 1262, 1318, 1355, 1608, 1670, 2276, 3119, 3192, 3209
Zero-point energy: 165 kJ/mol
Entropy at 298.15 K (vibrations below 60 cm^-1 counted as 60): 354.8 J/(mol K)
Rotational constants (GHz): 27.248, 0.632, 0.618

CC[C@H](CC=O)CCC#N, C8H13NO:

Harmonic vibrations (cm^-1): 60, 88, 99, 120, 159, 172, 194, 223, 255, 277, 369, 377, 421, 442, 578, 671, 710, 771, 823, 867, 894, 934, 969, 982, 1033, 1054, 1079, 1119, 1145, 1171, 1207, 1254, 1283, 1286, 1321, 1356, 1374, 1379, 1405, 1413, 1418, 1424, 1458, 1474, 1494, 1495, 1509, 1519, 1773, 2292, 2958, 3012, 3019, 3029, 3039, 3040, 3063, 3066, 3070, 3100, 3113, 3117, 3122
Zero-point energy: 520 kJ/mol
Entropy at 298.15 K (vibrations below 60 cm^-1 counted as 60): 437.2 J/(mol K)
Rotational constants (GHz): 1.914, 0.896, 0.735

N#Cn1cncc1C[C@H]1C[C@H](Br)S[C@@H]1C(N)=O, C10H11BrN4OS:

Harmonic vibrations (cm^-1): 25, 30, 49, 57, 71, 92, 105, 130, 180, 211, 221, 267, 272, 325, 334, 353, 386, 435, 485, 505, 536, 552, 574, 608, 616, 628, 651, 667, 723, 733, 754, 813, 823, 886, 887, 899, 923, 949, 984, 1016, 1076, 1103, 1107, 1116, 1165, 1177, 1210, 1211, 1239, 1250, 1271, 1284, 1287, 1314, 1330, 1357, 1381, 1392, 1402, 1429, 1477, 1478, 1522, 1614, 1617, 1749, 2306, 3031, 3046, 3054, 3097, 3116, 3117, 3153, 3260, 3266, 3587, 3728
Zero-point energy: 551 kJ/mol
Entropy at 298.15 K (vibrations below 60 cm^-1 counted as 60): 551.7 J/(mol K)
Rotational constants (GHz): 0.487, 0.234, 0.179

O=C(Nc1cnc2cnoc2c1)[C@H]1CCCNC1, C12H14N4O2:

Harmonic vibrations (cm^-1): 17, 33, 51, 81, 122, 160, 185, 220, 250, 271, 316, 334, 358, 389, 444, 454, 462, 470, 530, 546, 588, 616, 641, 648, 706, 763, 780, 787, 806, 823, 848, 866, 886, 890, 893, 908, 909, 924, 944, 955, 978, 1000, 1033, 1065, 1087, 1146, 1155, 1162, 1188, 1200, 1218, 1230, 1248, 1281, 1284, 1310, 1353, 1359, 1366, 1376, 1382, 1386, 1399, 1406, 1417, 1481, 1488, 1490, 1503, 1509, 1512, 1545, 1569, 1635, 1647, 1750, 3016, 3016, 3026, 3028, 3034, 3068, 3081, 3094, 3104, 3142, 3258, 3264, 3532, 3623
Zero-point energy: 684 kJ/mol
Entropy at 298.15 K (vibrations below 60 cm^-1 counted as 60): 505.0 J/(mol K)
Rotational constants (GHz): 1.252, 0.183, 0.172